## Effects of one substituent, computed (isolated molecules, 298.15 K, ±0.5 kcal/mol)

### Bond dissociation enthalpy

| substituent | molecule | product | bond dissociation enthalpy (kcal/mol) |
| --- | --- | --- | --- |
| carboxy | NC(C(=O)NCC(=O)O)[N+](=O)[O-] | N[C](C(=O)NCC(=O)O)[N+](=O)[O-] + [H] | 75.3 |
| vinyl | C=CCNC(=O)C(N)[N+](=O)[O-] | C=CCNC(=O)[C](N)[N+](=O)[O-] + [H] | 75.7 |
| ethyl | CCCNC(=O)C(N)[N+](=O)[O-] | CCCNC(=O)[C](N)[N+](=O)[O-] + [H] | 75.1 |
| formyl | NC(C(=O)NCC=O)[N+](=O)[O-] | N[C](C(=O)NCC=O)[N+](=O)[O-] + [H] | 75.3 |
| acetamido | CC(=O)NCNC(=O)C(N)[N+](=O)[O-] | CC(=O)NCNC(=O)[C](N)[N+](=O)[O-] + [H] | 86.5 |
| fluoro | NC(C(=O)NCF)[N+](=O)[O-] | N[C](C(=O)NCF)[N+](=O)[O-] + [H] | 75.5 |
| benzyl | NC(C(=O)NCCc1ccccc1)[N+](=O)[O-] | N[C](C(=O)NCCc1ccccc1)[N+](=O)[O-] + [H] | 76.3 |
| H | CNC(=O)C(N)[N+](=O)[O-] | CNC(=O)[C](N)[N+](=O)[O-] + [H] | 74.1 |

| substituent | molecule | product | bond dissociation enthalpy (kcal/mol) |
| --- | --- | --- | --- |
| oxiranyl | COC(=O)CCC(=O)C1CO1 | CO[C]=O + [CH2]CC(=O)C1CO1 | 96.1 |
| phenoxy | COC(=O)CCC(=O)Oc1ccccc1 | CO[C]=O + [CH2]CC(=O)Oc1ccccc1 | 95.2 |
| trimethylsilyl | COC(=O)CCC(=O)[Si](C)(C)C | CO[C]=O + [CH2]CC(=O)[Si](C)(C)C | 95.3 |
| 4-nitrophenyl | COC(=O)CCC(=O)c1ccc([N+](=O)[O-])cc1 | CO[C]=O + [CH2]CC(=O)c1ccc([N+](=O)[O-])cc1 | 95.2 |
| H | COC(=O)CCC=O | CO[C]=O + [CH2]CC=O | 94.6 |
| methyl | COC(=O)CCC(C)=O | CO[C]=O + [CH2]CC(C)=O | 95.3 |
| isopropenyl | C=C(C)C(=O)CCC(=O)OC | [CH2]CC(=O)C(=C)C + CO[C]=O | 95.1 |
| hydroxy | COC(=O)CCC(=O)O | CO[C]=O + [CH2]CC(=O)O | 94.7 |

### Deprotonation enthalpy

| substituent | molecule | product | deprotonation enthalpy (kcal/mol) |
| --- | --- | --- | --- |
| dimethylphosphino | CP(C)C(O)(O)Cc1ccccc1 | CP(C)C([O-])(O)Cc1ccccc1 | 349.0 |
| methoxy | COC(O)(O)Cc1ccccc1 | COC([O-])(O)Cc1ccccc1 | 350.2 |
| cyano | N#CC(O)(O)Cc1ccccc1 | N#CC([O-])(O)Cc1ccccc1 | 340.4 |
| H | OC(O)Cc1ccccc1 | [O-]C(O)Cc1ccccc1 | 359.3 |
| methoxymethyl | COCC(O)(O)Cc1ccccc1 | COCC([O-])(O)Cc1ccccc1 | 355.9 |
| isopropyl | CC(C)C(O)(O)Cc1ccccc1 | CC(C)C([O-])(O)Cc1ccccc1 | 357.0 |
| 4-pyridyl | OC(O)(Cc1ccccc1)c1ccncc1 | [O-]C(O)(Cc1ccccc1)c1ccncc1 | 348.0 |